# Calculated conformers (gas phase, atoms numbered as in the SMILES, hydrogens last, machine-learned potential, ±0.4 kJ/mol)

## C=C(CO/C=C\C)CC(=O)O

conformer: shape, ΔE (kJ/mol)
1: C1-C2-C3-O4 133°; C2-C3-O4-C5 -67°; C3-O4-C5-C6 155°; C1-C2-C8-C9 121°; C2-C8-C9-O10 -8°, 0.0
2: C1-C2-C3-O4 134°; C2-C3-O4-C5 166°; C3-O4-C5-C6 160°; C1-C2-C8-C9 121°; C2-C8-C9-O10 -3°, 2.8
3: C1-C2-C3-O4 -132°; C2-C3-O4-C5 -166°; C3-O4-C5-C6 -160°; C1-C2-C8-C9 -119°; C2-C8-C9-O10 2°, 2.8
4: C1-C2-C3-O4 -9°; C2-C3-O4-C5 -78°; C3-O4-C5-C6 171°; C1-C2-C8-C9 110°; C2-C8-C9-O10 4°, 3.0
5: C1-C2-C3-O4 134°; C2-C3-O4-C5 177°; C3-O4-C5-C6 -177°; C1-C2-C8-C9 119°; C2-C8-C9-O10 -5°, 3.7

## C#Cc1cccc(/C=C/[N+](=O)[O-])c1

1: C6-C7-C8-C9 178°; C8-C9-N10-O11 0°, 0.0
2: C6-C7-C8-C9 -3°; C8-C9-N10-O11 1°, 0.1

## CC(C)c1cccc(C(=O)CS(C)(=O)=O)c1

1: C1-C2-C4-C5 -122°; C7-C8-C9-O10 -15°; C8-C9-C11-S12 96°; C9-C11-S12-C13 60°, 0.0
2: C1-C2-C4-C5 -62°; C7-C8-C9-O10 -15°; C8-C9-C11-S12 97°; C9-C11-S12-C13 63°, 1.5
3: C1-C2-C4-C5 116°; C7-C8-C9-O10 163°; C8-C9-C11-S12 97°; C9-C11-S12-C13 61°, 1.9
4: C1-C2-C4-C5 62°; C7-C8-C9-O10 164°; C8-C9-C11-S12 97°; C9-C11-S12-C13 63°, 2.0
5: C1-C2-C4-C5 155°; C7-C8-C9-O10 -13°; C8-C9-C11-S12 95°; C9-C11-S12-C13 61°, 2.2

## COC(=O)c1cnnc([Si](C)(C)C)c1O

1: C1-O2-C3-O4 0°; O2-C3-C5-C6 0°; N8-C9-Si10-C11 121°; C9-C14-O15-H29 -180°; hydrogen bond O15-H···O4 1.77 Å, 0.0
2: C1-O2-C3-O4 0°; O2-C3-C5-C6 180°; N8-C9-Si10-C11 0°; C9-C14-O15-H29 180°, 14.5

## C=C[C@@H](C[C@H](C=C)c1cccs1)c1ccncc1

1: C1-C2-C3-C4 113°; C2-C3-C4-C5 -179°; C3-C4-C5-C6 -179°; C4-C5-C6-C7 113°; C4-C5-C8-C9 -121°, 0.0
2: C1-C2-C3-C4 -2°; C2-C3-C4-C5 -176°; C3-C4-C5-C6 -173°; C4-C5-C6-C7 -122°; C4-C5-C8-C9 42°, 1.3
3: C1-C2-C3-C4 117°; C2-C3-C4-C5 -65°; C3-C4-C5-C6 -64°; C4-C5-C6-C7 119°; C4-C5-C8-C9 -124°, 5.6
4: C1-C2-C3-C4 121°; C2-C3-C4-C5 -62°; C3-C4-C5-C6 -63°; C4-C5-C6-C7 117°; C4-C5-C8-C9 70°, 8.0
5: C1-C2-C3-C4 115°; C2-C3-C4-C5 -69°; C3-C4-C5-C6 -71°; C4-C5-C6-C7 -11°; C4-C5-C8-C9 91°, 8.4

## OC[C@@H](Cl)c1ccccc1

1: H11-O1-C2-C3 -58°; O1-C2-C3-Cl4 61°; C2-C3-C5-C6 108°, 0.0
2: H11-O1-C2-C3 65°; O1-C2-C3-Cl4 176°; C2-C3-C5-C6 107°, 2.5
3: H11-O1-C2-C3 55°; O1-C2-C3-Cl4 -56°; C2-C3-C5-C6 155°, 6.6
4: H11-O1-C2-C3 -61°; O1-C2-C3-Cl4 -67°; C2-C3-C5-C6 92°, 9.2
5: H11-O1-C2-C3 171°; O1-C2-C3-Cl4 173°; C2-C3-C5-C6 111°, 11.1